# Conformers (computed, gas phase, atoms numbered as in the SMILES, hydrogens last, ±0.4 kJ/mol)

## O=C(NCCl)Nc1ccncc1

conformer,shape,relative energy (kJ/mol)
1,O1-C2-N3-C4 -15°; C2-N3-C4-Cl5 -82°; O1-C2-N6-C7 1°; C2-N6-C7-C8 5°,0.00
2,O1-C2-N3-C4 -174°; C2-N3-C4-Cl5 -74°; O1-C2-N6-C7 2°; C2-N6-C7-C8 -163°,1.07
3,O1-C2-N3-C4 21°; C2-N3-C4-Cl5 88°; O1-C2-N6-C7 -168°; C2-N6-C7-C8 38°,5.21
4,O1-C2-N3-C4 137°; C2-N3-C4-Cl5 -67°; O1-C2-N6-C7 142°; C2-N6-C7-C8 175°,17.25
5,O1-C2-N3-C4 159°; C2-N3-C4-Cl5 179°; O1-C2-N6-C7 1°; C2-N6-C7-C8 176°,26.57

## O=[N+]([O-])[C@@H]1CCC[C@H](Br)N1

conformer,shape,relative energy (kJ/mol)
1,O1-N2-C4-C5 -7°; N2 on C4 axial; Br9 on C8 axial,0.00
2,O1-N2-C4-C5 164°; N2 on C4 equatorial; Br9 on C8 equatorial,25.46

19
O=[N+]([O-])[C@@H]1CCC[C@H](Br)N1 conformer 1, 0.00 kJ/mol
O 2.48 0.94 -0.37
N 1.88 0.09 -1.01
O 2.38 -0.87 -1.57
C 0.34 0.22 -1.20
C -0.22 1.36 -0.38
C -0.40 0.98 1.08
C -1.21 -0.30 1.19
C -0.57 -1.41 0.38
Br 1.08 -2.04 1.39
N -0.30 -1.02 -0.95
H 0.28 0.43 -2.27
H 0.42 2.23 -0.49
H -1.19 1.60 -0.82
H 0.57 0.85 1.55
H -0.91 1.79 1.61
H -1.32 -0.62 2.22
H -2.21 -0.15 0.77
H -1.16 -2.32 0.38
H 0.08 -1.77 -1.52

19
O=[N+]([O-])[C@@H]1CCC[C@H](Br)N1 conformer 2, 25.46 kJ/mol
O -1.32 -2.89 0.75
N -1.70 -1.83 0.26
O -2.77 -1.66 -0.29
C -0.78 -0.64 0.43
C -1.13 0.48 -0.51
C -0.11 1.60 -0.33
C 1.31 1.08 -0.54
C 1.54 -0.09 0.40
Br 3.30 -0.86 0.11
N 0.56 -1.13 0.18
H -0.95 -0.34 1.47
H -1.11 0.10 -1.53
H -2.14 0.83 -0.31
H -0.20 2.03 0.67
H -0.32 2.41 -1.04
H 2.05 1.85 -0.35
H 1.44 0.72 -1.56
H 1.58 0.26 1.44
H 0.75 -1.93 0.76

## CC(=O)Nc1nccc(OC(C)=O)n1

conformer,shape,relative energy (kJ/mol)
1,C1-C2-N4-C5 0°; C2-N4-C5-N6 -178°; C8-C9-O10-C11 42°; C9-O10-C11-C12 -175°,0.00
2,C1-C2-N4-C5 0°; C2-N4-C5-N6 0°; C8-C9-O10-C11 -45°; C9-O10-C11-C12 177°,0.24
3,C1-C2-N4-C5 0°; C2-N4-C5-N6 -1°; C8-C9-O10-C11 110°; C9-O10-C11-C12 172°,1.12
4,C1-C2-N4-C5 0°; C2-N4-C5-N6 -1°; C8-C9-O10-C11 156°; C9-O10-C11-C12 -39°,11.41
5,C1-C2-N4-C5 -1°; C2-N4-C5-N6 -171°; C8-C9-O10-C11 -146°; C9-O10-C11-C12 37°,12.50

## COc1ccc([C@@H]2CC[C@H]2NC(C)=O)cc1

conformer,shape,relative energy (kJ/mol)
1,C1-O2-C3-C4 1°; C5-C6-C7-C8 119°; C9-C10-N11-C12 -144°; C10-N11-C12-C13 -178°,0.00
2,C1-O2-C3-C4 180°; C5-C6-C7-C8 -65°; C9-C10-N11-C12 -141°; C10-N11-C12-C13 180°,0.14
3,C1-O2-C3-C4 1°; C5-C6-C7-C8 -61°; C9-C10-N11-C12 -142°; C10-N11-C12-C13 -177°,1.71
4,C1-O2-C3-C4 -179°; C5-C6-C7-C8 124°; C9-C10-N11-C12 -140°; C10-N11-C12-C13 179°,1.88
5,C1-O2-C3-C4 179°; C5-C6-C7-C8 43°; C9-C10-N11-C12 55°; C10-N11-C12-C13 178°,4.26

## OB(O)/C=C/c1cccc(-c2ccc(F)cc2)c1

conformer,shape,relative energy (kJ/mol)
1,H19-O1-B2-O3 0°; O1-B2-O3-H20 -180°; O1-B2-C4-C5 1°; C4-C5-C6-C7 -179°; C9-C10-C11-C12 -141°,0.00
2,H19-O1-B2-O3 179°; O1-B2-O3-H20 0°; O1-B2-C4-C5 -4°; C4-C5-C6-C7 -4°; C9-C10-C11-C12 39°,2.08
3,H19-O1-B2-O3 0°; O1-B2-O3-H20 0°; O1-B2-C4-C5 -179°; C4-C5-C6-C7 179°; C9-C10-C11-C12 141°,9.99
4,H19-O1-B2-O3 179°; O1-B2-O3-H20 177°; O1-B2-C4-C5 168°; C4-C5-C6-C7 174°; C9-C10-C11-C12 41°,11.73

## C[C@@H](c1ccccc1)c1cccc2c1CC[C@@H]1CCNC[C@@H]21

conformer,shape,relative energy (kJ/mol)
1,C1-C2-C3-C4 89°; C1-C2-C9-C10 -13°; C16 on C17 equatorial; C13 on C22 equatorial,0.00
2,C1-C2-C3-C4 15°; C1-C2-C9-C10 -94°; C16 on C17 equatorial; C13 on C22 equatorial,6.31
3,C1-C2-C3-C4 172°; C1-C2-C9-C10 106°; C16 on C17 equatorial; C13 on C22 equatorial,9.01
4,C1-C2-C3-C4 15°; C1-C2-C9-C10 -97°; C16 on C17 equatorial; C13 on C22 equatorial,9.23